## Interaction energies, computed (gas phase, molecules kept rigid in the shapes that they have in contact, zero with the same shapes far apart, ±0.4 kJ/mol)

### C[NH3+] and c1ccsc1, N···S

distance (Å),interaction energy (kJ/mol)
2.95,-49.2
3.15,-67.6
3.35,-72.1
3.55,-69.4
3.75,-63.4
4.05,-52.8
4.35,-43.0
4.85,-30.3
5.35,-21.7
6.35,-11.7
7.35,-6.5
9.35,-2.7

### C#CC(Cl)Cl and C#N, H···N

distance (Å),interaction energy (kJ/mol)
1.91,-5.8
2.11,-12.2
2.31,-13.6
2.51,-12.8
2.71,-11.3
3.01,-8.9
3.31,-7.0
3.81,-4.7
4.31,-3.3
5.31,-1.8
6.31,-1.1
8.31,-0.5

### OC=O and C#N, O···H

distance (Å),interaction energy (kJ/mol)
1.67,-8.1
1.87,-18.4
2.07,-20.6
2.27,-19.4
2.47,-17.2
2.77,-13.6
3.07,-10.6
3.57,-7.2
4.07,-5.1
5.07,-2.8
6.07,-1.7
8.07,-0.8

### NCC[SiH3] and C1CCOC1, H···O

distance (Å),interaction energy (kJ/mol)
1.71,-9.5
1.91,-22.0
2.11,-24.7
2.31,-23.2
2.51,-20.4
2.81,-15.7
3.11,-11.9
3.61,-7.4
4.11,-4.7
5.11,-2.2
6.11,-1.2
8.11,-0.4

### CN(C[SiH3])N=O and C=O, N···C

distance (Å),interaction energy (kJ/mol)
2.61,-10.9
2.81,-20.5
3.01,-22.6
3.21,-21.5
3.41,-19.1
3.71,-15.3
4.01,-12.0
4.51,-8.1
5.01,-5.7
6.01,-3.1
7.01,-1.8
9.01,-0.8

### OC(O)([SiH3])CS and CC#N, H···N

distance (Å),interaction energy (kJ/mol)
1.64,-12.9
1.84,-28.9
2.04,-32.4
2.24,-30.5
2.44,-26.7
2.74,-20.7
3.04,-15.6
3.54,-9.8
4.04,-6.3
5.04,-2.9
6.04,-1.6
8.04,-0.6